# Computed geometry (gas phase, Å, at the energy minimum)

## O=C(NCCOc1nnc(S(=O)(=O)c2nnco2)o1)c1nnn[nH]1, C8H7N9O6S

Rotational constants (GHz): 0.318, 0.195, 0.139

31
C8H7N9O6S
O 1.784 -1.469 -0.755
C 1.025 -0.890 -1.701
C 0.034 2.629 -0.615
S 1.292 -3.056 1.397
H -0.059 -0.040 -3.694
O 0.784 3.589 -0.655
O 2.326 -2.301 2.013
N -1.104 2.373 2.782
H -0.893 1.038 -1.464
C 0.396 1.939 -2.918
H 1.270 2.567 -2.761
O 1.414 -4.436 1.108
O 1.659 -0.110 -2.539
C -0.205 -2.806 2.288
C 0.839 -2.170 -0.071
H 0.110 3.800 1.924
C -1.726 -1.728 3.220
N -0.350 -2.038 -0.532
C -0.612 2.256 0.670
N -1.669 1.331 2.264
H -2.242 -0.854 3.573
N -0.278 1.820 -1.642
N -1.082 -3.687 2.620
N -0.237 -1.180 -1.630
N -1.380 1.227 0.942
O -0.523 -1.542 2.630
H 1.400 0.720 -4.365
N -2.096 -2.963 3.254
C 0.800 0.588 -3.471
H -0.242 2.428 -3.657
N -0.436 2.965 1.789

## C=C(C)CC(=O)/C=C(\O)C(F)F, C8H10F2O2

Rotational constants (GHz): 1.381, 0.516, 0.437

22
C8H10F2O2
F 1.849 -2.076 -2.899
H 0.648 2.899 1.524
H 1.946 -1.960 0.785
O 1.965 -2.413 -0.097
C 0.219 -0.515 1.072
H 1.162 1.923 0.162
C 0.924 -1.935 -0.761
O 1.160 -0.877 1.786
F -0.327 -2.165 -2.738
H -0.775 -0.695 -0.887
C 0.044 -1.031 -0.274
H 0.880 -3.620 -2.110
C -0.907 1.688 0.686
H 0.173 3.361 -0.117
H -2.927 1.368 0.168
C -2.044 1.981 0.053
H -0.479 0.772 2.588
C -0.794 0.484 1.585
C 0.334 2.519 0.551
H -1.761 -0.020 1.651
H -2.116 2.847 -0.590
C 0.826 -2.533 -2.139

## CN(c1cnnnc1)c1oncc1CCC[C@@H]1CCCSC1, C15H21N5OS

Rotational constants (GHz): 0.402, 0.189, 0.154

43
C15H21N5OS
C 1.910 2.185 0.398
H 0.486 2.670 -1.084
H 3.184 0.072 -0.792
C 0.745 1.812 -0.460
H -2.532 0.856 0.185
H 1.035 -0.233 3.382
C -1.716 1.114 -0.491
C 2.552 1.460 1.358
H -4.355 -2.610 -0.191
C 2.737 -0.824 -0.383
H -0.854 -2.023 -1.766
C -1.019 -1.301 -0.964
C 2.577 3.439 0.481
H 1.482 -2.364 2.316
H 2.680 -0.863 3.633
H -0.238 0.516 0.960
N 2.622 -1.847 -1.218
N 1.726 -3.149 0.447
H -0.063 -1.154 -0.466
H -3.331 -2.924 -1.592
O 3.506 2.196 1.963
S -2.114 -2.044 0.264
H -0.711 2.194 1.064
C -2.877 -0.243 -2.281
C 1.822 -2.141 1.315
H -4.859 -1.031 -2.049
C -1.560 0.008 -1.538
C -3.561 -2.196 -0.811
C 2.099 -0.033 3.236
N 2.410 0.163 1.825
H -4.277 -0.184 -0.628
N 3.502 3.471 1.405
C 2.316 -0.891 0.949
C -3.978 -0.867 -1.424
H -2.012 2.031 -1.009
H -0.831 0.342 -2.284
H 1.024 1.009 -1.147
H 2.390 4.329 -0.097
H -2.674 -0.909 -3.125
H -3.236 0.698 -2.704
C -0.480 1.396 0.356
H 2.371 0.869 3.772
N 2.103 -3.000 -0.806